Distorted molecules, calculated positions (Å) and forces (eV/Å, ±0.009). Atoms in the order of the SMILES, hydrogens last

CC(=O)N[C@H](Cc1ccc([N+](=O)[O-])cc1)C(=O)O

Energy above the relaxed shape: 7.20 eV

atom x y z Fx Fy Fz
C1 0.08 2.97 -2.32 -5.38 -0.62 -0.26
C2 -1.03 2.34 -1.23 5.50 -3.10 -7.11
O3 -1.45 2.99 -0.41 -3.76 5.25 6.05
N4 -1.20 1.01 -1.28 -0.13 -0.83 -1.96
C5 -2.17 0.38 -0.50 5.27 -2.52 3.73
C6 -1.55 0.40 1.02 -0.82 -4.58 1.37
C7 -0.15 -0.23 1.16 -6.17 -1.07 -1.19
C8 0.01 -1.60 1.15 -2.84 -0.63 1.65
C9 1.18 -2.14 1.23 7.44 -5.22 0.22
C10 2.48 -1.40 1.07 -3.41 -2.11 0.37
N11 3.82 -2.03 1.07 -9.42 -10.21 1.74
O12 3.89 -3.37 1.26 -0.19 4.44 -0.86
O13 4.63 -1.30 1.04 9.94 6.61 -0.68
C14 2.35 -0.08 1.00 -2.40 2.19 -0.37
C15 0.90 0.44 1.03 9.25 7.87 -1.00
C16 -2.41 -1.02 -0.79 9.87 3.68 -12.78
O17 -1.73 -1.44 -1.93 -2.98 1.16 5.41
O18 -3.19 -1.71 -0.26 -6.81 -4.58 5.96
H19 -0.34 4.03 -2.54 1.30 -2.09 0.05
H20 0.21 2.23 -3.13 -0.58 0.88 -0.34
H21 0.95 2.86 -1.83 3.10 0.67 1.96
H22 -0.83 0.42 -2.00 0.04 0.13 -0.25
H23 -2.94 0.90 -0.25 -5.18 3.21 0.39
H24 -2.25 -0.25 1.77 1.24 1.73 -1.77
H25 -1.55 1.40 1.27 0.06 2.06 0.79
H26 -0.78 -2.25 1.47 -0.84 -0.23 -0.39
H27 1.41 -3.31 1.47 -0.99 2.96 -0.78
H28 3.18 0.63 0.88 -0.58 -0.43 0.15
H29 0.94 1.70 0.90 -0.61 -3.58 0.49
H30 -3.23 -2.56 -0.67 0.08 -1.04 -0.59

CC[C@H]1NC(=O)[C@@H]1CC(C)=O

Energy above the relaxed shape: 4.41 eV

atom x y z Fx Fy Fz
C1 -3.03 1.41 -0.23 1.76 -0.27 -3.60
C2 -1.93 0.26 -0.64 -1.03 4.08 0.59
C3 -0.83 0.32 0.31 0.80 -0.80 4.69
N4 -1.32 -0.07 1.71 -1.74 0.30 4.06
C5 -0.43 -1.18 1.91 -3.86 14.61 -16.70
O6 -0.32 -1.79 2.76 3.18 -13.11 16.58
C7 0.10 -0.87 0.50 -0.97 -4.59 -4.63
C8 1.54 -0.80 0.20 1.78 4.05 5.01
C9 2.00 -0.12 -1.03 -1.65 -2.52 -2.13
C10 3.50 -0.10 -1.16 -0.25 -0.95 -3.44
O11 1.15 0.06 -1.91 1.60 0.81 0.77
H12 -2.59 2.42 -0.17 -0.04 -0.55 -0.37
H13 -3.78 1.38 -1.07 0.51 0.30 1.06
H14 -3.48 1.26 0.69 -0.97 -0.85 1.79
H15 -1.41 0.59 -1.52 -0.81 -0.54 -1.22
H16 -2.47 -0.64 -0.57 -0.01 -1.22 -0.55
H17 -0.28 1.24 0.51 -0.22 0.38 -1.12
H18 -1.89 0.35 2.64 1.83 -1.00 -3.78
H19 -0.23 -1.74 -0.30 0.10 1.78 1.98
H20 1.88 -0.02 1.11 -0.18 -1.18 -1.98
H21 2.19 -1.58 0.56 -0.16 -0.82 -0.45
H22 3.83 0.20 -2.19 -0.62 0.36 1.12
H23 3.92 -1.16 -1.17 -0.53 1.25 1.11
H24 3.78 0.60 -0.44 1.49 0.50 1.19